## Computed conformers (isolated molecules, atoms numbered as in the SMILES, hydrogens last, ±0.1 kcal/mol)

### N#CC/N=C\C=C/CN

conformer  shape                                                                      energy above the lowest (kcal/mol)
1          C2-C3-N4-C5 -73°; N4-C5-C6-C7 -175°; C6-C7-C8-N9 -129°; C7-C8-N9-H17 69°   0.00
2          C2-C3-N4-C5 71°; N4-C5-C6-C7 177°; C6-C7-C8-N9 117°; C7-C8-N9-H17 61°      0.13
3          C2-C3-N4-C5 -179°; N4-C5-C6-C7 -178°; C6-C7-C8-N9 -128°; C7-C8-N9-H17 71°  0.62
4          C2-C3-N4-C5 178°; N4-C5-C6-C7 179°; C6-C7-C8-N9 118°; C7-C8-N9-H17 63°     0.93

### N#CC/N=C\C=C\CN

conformer  shape                                                                     energy above the lowest (kcal/mol)
1          C2-C3-N4-C5 67°; N4-C5-C6-C7 -178°; C6-C7-C8-N9 -4°; C7-C8-N9-H17 -69°    0.00
2          C2-C3-N4-C5 66°; N4-C5-C6-C7 -180°; C6-C7-C8-N9 -1°; C7-C8-N9-H17 -59°    0.43
3          C2-C3-N4-C5 68°; N4-C5-C6-C7 179°; C6-C7-C8-N9 -128°; C7-C8-N9-H17 -172°  0.82
4          C2-C3-N4-C5 74°; N4-C5-C6-C7 180°; C6-C7-C8-N9 8°; C7-C8-N9-H17 73°       0.99
5          C2-C3-N4-C5 179°; N4-C5-C6-C7 179°; C6-C7-C8-N9 -6°; C7-C8-N9-H17 -73°    1.13

### N#CC/N=C/C=C/c1ccc(Cl)cc1

conformer  shape                                                   energy above the lowest (kcal/mol)
1          C2-C3-N4-C5 121°; N4-C5-C6-C7 -179°; C6-C7-C8-C9 -178°  0.00
2          C2-C3-N4-C5 -121°; N4-C5-C6-C7 -3°; C6-C7-C8-C9 -3°     2.44

### N#CC/N=C/C=C\c1ccc(Cl)cc1

conformer  shape                                                  energy above the lowest (kcal/mol)
1          C2-C3-N4-C5 5°; N4-C5-C6-C7 175°; C6-C7-C8-C9 -40°     0.00
2          C2-C3-N4-C5 -115°; N4-C5-C6-C7 -172°; C6-C7-C8-C9 42°  1.94
3          C2-C3-N4-C5 -120°; N4-C5-C6-C7 -174°; C6-C7-C8-C9 42°  1.94
4          C2-C3-N4-C5 -75°; N4-C5-C6-C7 -170°; C6-C7-C8-C9 41°   2.45
5          C2-C3-N4-C5 -179°; N4-C5-C6-C7 180°; C6-C7-C8-C9 90°   5.14

### N#CC/N=C\C=C/c1ccc(Cl)cc1

conformer  shape                                                   energy above the lowest (kcal/mol)
1          C2-C3-N4-C5 -61°; N4-C5-C6-C7 166°; C6-C7-C8-C9 144°    0.00
2          C2-C3-N4-C5 156°; N4-C5-C6-C7 -162°; C6-C7-C8-C9 -147°  0.83
3          C2-C3-N4-C5 119°; N4-C5-C6-C7 -61°; C6-C7-C8-C9 -39°    1.98

### N#CC/N=C\C=C\c1ccc(Cl)cc1

conformer  shape                                                   energy above the lowest (kcal/mol)
1          C2-C3-N4-C5 -65°; N4-C5-C6-C7 -179°; C6-C7-C8-C9 -165°  0.00
2          C2-C3-N4-C5 -178°; N4-C5-C6-C7 180°; C6-C7-C8-C9 -178°  1.13
3          C2-C3-N4-C5 97°; N4-C5-C6-C7 -44°; C6-C7-C8-C9 180°     3.21
4          C2-C3-N4-C5 149°; N4-C5-C6-C7 40°; C6-C7-C8-C9 -172°    4.66
5          C2-C3-N4-C5 49°; N4-C5-C6-C7 69°; C6-C7-C8-C9 -154°     5.29